Reaction enthalpies from bond strengths, calculated (gas phase, 298.15 K, bond dissociation enthalpies in kcal/mol, from a machine-learned potential, ±0.6 kcal/mol):

COC(=O)CC(C)CC(C)(C)C + ammonia, N -> CC(CN)CC(C)(C)C + methyl formate, COC=O; broken C-C in COC(=O)CC(C)CC(C)(C)C 94.1, N-H in ammonia, N 107.2; formed C-N in CC(CN)CC(C)(C)C 85.4, C-H in methyl formate, COC=O 99.4; ΔH 201.3 - 184.8 = 16.5 kcal/mol

COC(=O)CC(C)CC(F)(F)F + methane, C -> CCC(F)(F)F + CCCC(=O)OC; broken C-C in COC(=O)CC(C)CC(F)(F)F 91.1, C-H in methane, C 104.7; formed C-C in CCC(F)(F)F 93.9, C-H in CCCC(=O)OC 99.2; ΔH 195.8 - 193.1 = 2.7 kcal/mol